Effects of one substituent, calculated (isolated molecules, 298.15 K, machine-learned potential, ±0.03 eV):

**Bond dissociation enthalpy**

substituent: molecule | product | bond dissociation enthalpy (eV)
dimethylamino: CN(C)C(C#N)NC(=O)c1ccccc1 | CN(C)C(C#N)N[C]=O + [c]1ccccc1 | 4.424
cyclopropyl: N#CC(NC(=O)c1ccccc1)C1CC1 | N#CC(N[C]=O)C1CC1 + [c]1ccccc1 | 4.436
aminomethyl: N#CC(CN)NC(=O)c1ccccc1 | N#CC(CN)N[C]=O + [c]1ccccc1 | 4.438
vinyl: C=CC(C#N)NC(=O)c1ccccc1 | C=CC(C#N)N[C]=O + [c]1ccccc1 | 4.441
H: N#CCNC(=O)c1ccccc1 | N#CCN[C]=O + [c]1ccccc1 | 4.442
isopropyl: CC(C)C(C#N)NC(=O)c1ccccc1 | CC(C)C(C#N)N[C]=O + [c]1ccccc1 | 4.445
ethyl: CCC(C#N)NC(=O)c1ccccc1 | CCC(C#N)N[C]=O + [c]1ccccc1 | 4.446
hydroxymethyl: N#CC(CO)NC(=O)c1ccccc1 | N#CC(CO)N[C]=O + [c]1ccccc1 | 4.450
phenyl: N#CC(NC(=O)c1ccccc1)c1ccccc1 | N#CC(N[C]=O)c1ccccc1 + [c]1ccccc1 | 4.456
amino: N#CC(N)NC(=O)c1ccccc1 | N#CC(N)N[C]=O + [c]1ccccc1 | 4.457
methylthio: CSC(C#N)NC(=O)c1ccccc1 | CSC(C#N)N[C]=O + [c]1ccccc1 | 4.460
ethynyl: C#CC(C#N)NC(=O)c1ccccc1 | C#CC(C#N)N[C]=O + [c]1ccccc1 | 4.461
methoxycarbonyl: COC(=O)C(C#N)NC(=O)c1ccccc1 | COC(=O)C(C#N)N[C]=O + [c]1ccccc1 | 4.480
carbamoyl: N#CC(NC(=O)c1ccccc1)C(N)=O | N#CC(N[C]=O)C(N)=O + [c]1ccccc1 | 4.490
acetoxy: CC(=O)OC(C#N)NC(=O)c1ccccc1 | CC(=O)OC(C#N)N[C]=O + [c]1ccccc1 | 4.491
formyl: N#CC(C=O)NC(=O)c1ccccc1 | N#CC(C=O)N[C]=O + [c]1ccccc1 | 4.495
chloro: N#CC(Cl)NC(=O)c1ccccc1 | N#CC(Cl)N[C]=O + [c]1ccccc1 | 4.496
trifluoromethyl: N#CC(NC(=O)c1ccccc1)C(F)(F)F | N#CC(N[C]=O)C(F)(F)F + [c]1ccccc1 | 4.507
hydroxy: N#CC(O)NC(=O)c1ccccc1 | N#CC(O)N[C]=O + [c]1ccccc1 | 4.535
nitro: N#CC(NC(=O)c1ccccc1)[N+](=O)[O-] | N#CC(N[C]=O)[N+](=O)[O-] + [c]1ccccc1 | 4.580

**Deprotonation enthalpy**

substituent: molecule | product | deprotonation enthalpy (eV)
nitro: C#CCS(=O)(=O)NC[N+](=O)[O-] | C#CCS(=O)(=O)[N-]C[N+](=O)[O-] | 14.164
methylsulfonyl: C#CCS(=O)(=O)NCS(C)(=O)=O | C#CCS(=O)(=O)[N-]CS(C)(=O)=O | 14.166
carboxy: C#CCS(=O)(=O)NCC(=O)O | C#CCS(=O)(=O)[N-]CC(=O)O | 14.179
cyano: C#CCS(=O)(=O)NCC#N | C#CCS(=O)(=O)[N-]CC#N | 14.265
carbamoyl: C#CCS(=O)(=O)NCC(N)=O | C#CCS(=O)(=O)[N-]CC(N)=O | 14.416
trifluoromethyl: C#CCS(=O)(=O)NCC(F)(F)F | C#CCS(=O)(=O)[N-]CC(F)(F)F | 14.444
formyl: C#CCS(=O)(=O)NCC=O | C#CCS(=O)(=O)[N-]CC=O | 14.529
mercapto: C#CCS(=O)(=O)NCS | C#CCS(=O)(=O)[N-]CS | 14.565
hydroxymethyl: C#CCS(=O)(=O)NCCO | C#CCS(=O)(=O)[N-]CCO | 14.591
hydroxy: C#CCS(=O)(=O)NCO | C#CCS(=O)(=O)[N-]CO | 14.664
methoxy: C#CCS(=O)(=O)NCOC | C#CCS(=O)(=O)[N-]COC | 14.699
ethynyl: C#CCNS(=O)(=O)CC#C | C#CC[N-]S(=O)(=O)CC#C | 14.712
amino: C#CCS(=O)(=O)NCN | C#CCS(=O)(=O)[N-]CN | 14.734
aminomethyl: C#CCS(=O)(=O)NCCN | C#CCS(=O)(=O)[N-]CCN | 14.755
phenyl: C#CCS(=O)(=O)NCc1ccccc1 | C#CCS(=O)(=O)[N-]Cc1ccccc1 | 14.757
dimethylamino: C#CCS(=O)(=O)NCN(C)C | C#CCS(=O)(=O)[N-]CN(C)C | 14.782
tert-butyl: C#CCS(=O)(=O)NCC(C)(C)C | C#CCS(=O)(=O)[N-]CC(C)(C)C | 14.821
isopropyl: C#CCS(=O)(=O)NCC(C)C | C#CCS(=O)(=O)[N-]CC(C)C | 14.854
methyl: C#CCS(=O)(=O)NCC | C#CCS(=O)(=O)[N-]CC | 14.906
H: C#CCS(=O)(=O)NC | C#CCS(=O)(=O)[N-]C | 14.938

nitro: O=C(C[N+](=O)[O-])Nc1cccc([N+](=O)[O-])c1 | O=C([CH-][N+](=O)[O-])Nc1cccc([N+](=O)[O-])c1 | 13.786
cyano: N#Cc1cccc(NC(=O)C[N+](=O)[O-])c1 | N#Cc1cccc(NC(=O)[CH-][N+](=O)[O-])c1 | 13.790
formyl: O=Cc1cccc(NC(=O)C[N+](=O)[O-])c1 | O=Cc1cccc(NC(=O)[CH-][N+](=O)[O-])c1 | 13.871
carbamoyl: NC(=O)c1cccc(NC(=O)C[N+](=O)[O-])c1 | NC(=O)c1cccc(NC(=O)[CH-][N+](=O)[O-])c1 | 13.880
trifluoromethyl: O=C(C[N+](=O)[O-])Nc1cccc(C(F)(F)F)c1 | O=C([CH-][N+](=O)[O-])Nc1cccc(C(F)(F)F)c1 | 13.882
acetyl: CC(=O)c1cccc(NC(=O)C[N+](=O)[O-])c1 | CC(=O)c1cccc(NC(=O)[CH-][N+](=O)[O-])c1 | 13.899
bromo: O=C(C[N+](=O)[O-])Nc1cccc(Br)c1 | O=C([CH-][N+](=O)[O-])Nc1cccc(Br)c1 | 13.936
chloro: O=C(C[N+](=O)[O-])Nc1cccc(Cl)c1 | O=C([CH-][N+](=O)[O-])Nc1cccc(Cl)c1 | 13.947
methoxycarbonyl: COC(=O)c1cccc(NC(=O)C[N+](=O)[O-])c1 | COC(=O)c1cccc(NC(=O)[CH-][N+](=O)[O-])c1 | 13.981
hydroxymethyl: O=C(C[N+](=O)[O-])Nc1cccc(CO)c1 | O=C([CH-][N+](=O)[O-])Nc1cccc(CO)c1 | 14.009
methylthio: CSc1cccc(NC(=O)C[N+](=O)[O-])c1 | CSc1cccc(NC(=O)[CH-][N+](=O)[O-])c1 | 14.015
hydroxy: O=C(C[N+](=O)[O-])Nc1cccc(O)c1 | O=C([CH-][N+](=O)[O-])Nc1cccc(O)c1 | 14.026
aminomethyl: NCc1cccc(NC(=O)C[N+](=O)[O-])c1 | NCc1cccc(NC(=O)[CH-][N+](=O)[O-])c1 | 14.047
methoxy: COc1cccc(NC(=O)C[N+](=O)[O-])c1 | COc1cccc(NC(=O)[CH-][N+](=O)[O-])c1 | 14.065
vinyl: C=Cc1cccc(NC(=O)C[N+](=O)[O-])c1 | C=Cc1cccc(NC(=O)[CH-][N+](=O)[O-])c1 | 14.065
H: O=C(C[N+](=O)[O-])Nc1ccccc1 | O=C([CH-][N+](=O)[O-])Nc1ccccc1 | 14.096
tert-butyl: CC(C)(C)c1cccc(NC(=O)C[N+](=O)[O-])c1 | CC(C)(C)c1cccc(NC(=O)[CH-][N+](=O)[O-])c1 | 14.098
isopropyl: CC(C)c1cccc(NC(=O)C[N+](=O)[O-])c1 | CC(C)c1cccc(NC(=O)[CH-][N+](=O)[O-])c1 | 14.101
amino: Nc1cccc(NC(=O)C[N+](=O)[O-])c1 | Nc1cccc(NC(=O)[CH-][N+](=O)[O-])c1 | 14.138
dimethylamino: CN(C)c1cccc(NC(=O)C[N+](=O)[O-])c1 | CN(C)c1cccc(NC(=O)[CH-][N+](=O)[O-])c1 | 14.162